## Electron affinities of radicals, computed (gas phase, 298.15 K, machine-learned potential, ±0.03 eV)

radical: anion; electron affinity (eV)
O=C(O)[CH]Cc1ccc(C(F)(F)F)cc1: O=C(O)[CH-]Cc1ccc(C(F)(F)F)cc1; 2.181
[O]C(=O)CCc1ccc(C(F)(F)F)cc1: O=C([O-])CCc1ccc(C(F)(F)F)cc1; 3.761